Bonds broken and formed, computed (isolated molecules, 298.15 K, bond dissociation enthalpies in kcal/mol, from a machine-learned potential, ±0.5 kcal/mol)

COC(=S)CCc1ccccc1 + ammonia, N -> aniline, Nc1ccccc1 + CCC(=S)OC
Broken: C-C in COC(=S)CCc1ccccc1 104.1, N-H in ammonia, N 107.2
Formed: C-N in aniline, Nc1ccccc1 103.9, C-H in CCC(=S)OC 102.2
ΔH = 211.3 - 206.1 = 5.2 kcal/mol

CC(C)(C)COB(O)O + hydrogen chloride, Cl -> OB(O)OCCl + isobutane, CC(C)C
Broken: C-C in CC(C)(C)COB(O)O 86.2, Cl-H in hydrogen chloride, Cl 103.0
Formed: C-Cl in OB(O)OCCl 82.9, C-H in isobutane, CC(C)C 96.8
ΔH = 189.2 - 179.7 = 9.5 kcal/mol

CSC=C(C)CC(C)=O + bromine, BrBr -> CC(=O)CBr + CSC=C(C)Br
Broken: C-C in CSC=C(C)CC(C)=O 93.8, Br-Br in bromine, BrBr 46.0
Formed: C-Br in CC(=O)CBr 62.5, C-Br in CSC=C(C)Br 79.0
ΔH = 139.8 - 141.5 = -1.7 kcal/mol

NCc1cc(N)[nH]n1 + hydrogen peroxide, OO -> Nc1cc(CO)n[nH]1 + hydroxylamine, NO
Broken: C-N in NCc1cc(N)[nH]n1 75.0, O-O in hydrogen peroxide, OO 50.1
Formed: C-O in Nc1cc(CO)n[nH]1 83.8, N-O in hydroxylamine, NO 63.6
ΔH = 125.1 - 147.4 = -22.3 kcal/mol

CC(=O)Nc1cccc(CC(F)(F)F)c1 + hydrogen sulfide, S -> CC(=O)NS + FC(F)(F)Cc1ccccc1
Broken: N-C in CC(=O)Nc1cccc(CC(F)(F)F)c1 109.9, S-H in hydrogen sulfide, S 90.9
Formed: N-S in CC(=O)NS 72.6, C-H in FC(F)(F)Cc1ccccc1 112.9
ΔH = 200.8 - 185.5 = 15.3 kcal/mol